Calculated enthalpies of homolysis (isolated molecules, 298.15 K, from a machine-learned potential, ±1.7 kJ/mol)

**ClC=CC1CO1**

| bond | radicals formed | enthalpy of homolysis (kJ/mol) |
| --- | --- | --- |
| C-H | ClC=C[C]1CO1 + [H] (hydrogen atom) | 386 |
| C-Cl | [Cl] (chlorine atom) + [CH]=CC1CO1 | 400 |
| C-H | ClC=CC1[CH]O1 + [H] (hydrogen atom) | 434 |
| C-C | [CH]=CCl + [CH]1CO1 | 454 |
| C-H | Cl[C]=CC1CO1 + [H] (hydrogen atom) | 457 |
| C-H | ClC=[C]C1CO1 + [H] (hydrogen atom) | 465 |

**ClC=CCCl**

| bond | radicals formed | enthalpy of homolysis (kJ/mol) |
| --- | --- | --- |
| C-Cl | [CH2]C=CCl + [Cl] (chlorine atom) | 282 |
| C-H | Cl[CH]C=CCl + [H] (hydrogen atom) | 348 |
| C-Cl | [Cl] (chlorine atom) + [CH]=CCCl | 398 |
| C-C | [CH]=CCl + [CH2]Cl | 417 |
| C-H | Cl[C]=CCCl + [H] (hydrogen atom) | 457 |
| C-H | ClC=[C]CCl + [H] (hydrogen atom) | 464 |